Computed tautomeric equilibria (gas phase, 298.15 K, ±0.4 kcal/mol):

tautomer A: tautomer B, ΔH (A to B) (kcal/mol), ΔG (A to B) (kcal/mol), B at equilibrium (%)
OC(O)=C1CC2CCCC1C2: O=C(O)C1CC2CCCC1C2, -24.9, -24.0, >99
CN(C)c1nn[nH]c1Cl: CN(C)c1[nH]nnc1Cl, 1.3, 1.2, 11
CN(C)c1n[nH]nc1Cl: CN(C)c1[nH]nnc1Cl, 7.2, 7.0, <1
C=CC1=CCC(=O)S1: C=Cc1ccc(O)s1, 5.6, 5.6, <1
CC=C1C=CC(=O)S1: C=Cc1ccc(O)s1, 12.5, 12.6, <1